**Bond lengths and angles (calculated, isolated molecules, atoms numbered as in the SMILES, hydrogens last)**

**Cl[C@@H](Cc1ccco1)C1CC1**

bond: length (Å)
- Cl1-C2: 1.803
- C2-C3: 1.527
- C3-C4: 1.484
- C4:C5: 1.356
- C5:C6: 1.433
- C6:C7: 1.354
- C7:O8: 1.362
- C2-C9: 1.494
- C9-C10: 1.505
- C10-C11: 1.503
- O8:C4: 1.365
- C11-C9: 1.499

angle: value (degrees)
- Cl1-C2-C3: 108.0
- Cl1-C2-C9: 109.8
- C3-C2-C9: 113.7
- C2-C3-C4: 111.7
- C3-C4-C5: 133.8
- C3-C4-O8: 116.2
- C5-C4-O8: 110.0
- C4-C5-C6: 106.5
- C5-C6-C7: 106.0
- C6-C7-O8: 110.5
- C7-O8-C4: 107.0
- C2-C9-C10: 118.1
- C2-C9-C11: 119.1
- C10-C9-C11: 60.0

**Cl[C@@H](Cc1cccs1)Oc1ccccc1**

bond: length (Å)
- Cl1-C2: 1.809
- C2-C3: 1.516
- C3-C4: 1.497
- C4:C5: 1.369
- C5:C6: 1.422
- C6:C7: 1.365
- C7:S8: 1.712
- C2-O9: 1.382
- O9-C10: 1.376
- C10:C11: 1.389
- C11:C12: 1.394
- C12:C13: 1.387
- C13:C14: 1.393
- C14:C15: 1.386
- S8:C4: 1.722
- C15:C10: 1.392

angle: value (degrees)
- Cl1-C2-C3: 109.3
- Cl1-C2-O9: 110.9
- C3-C2-O9: 107.7
- C2-C3-C4: 111.9
- C3-C4-C5: 126.6
- C3-C4-S8: 122.8
- C5-C4-S8: 110.7
- C4-C5-C6: 113.2
- C5-C6-C7: 112.1
- C6-C7-S8: 111.8
- C7-S8-C4: 92.2
- C2-O9-C10: 119.1
- O9-C10-C11: 124.3
- O9-C10-C15: 114.8

**ClC(Cl)Cc1ccco1**

bond: length (Å)
- Cl1-C2: 1.772
- C2-Cl3: 1.775
- C2-C4: 1.521
- C4-C5: 1.482
- C5:C6: 1.355
- C6:C7: 1.433
- C7:C8: 1.353
- C8:O9: 1.362
- O9:C5: 1.365

angle: value (degrees)
- Cl1-C2-Cl3: 110.2
- Cl1-C2-C4: 111.2
- Cl3-C2-C4: 109.7
- C2-C4-C5: 112.5
- C4-C5-C6: 133.5
- C4-C5-O9: 116.2
- C6-C5-O9: 110.2
- C5-C6-C7: 106.4
- C6-C7-C8: 106.0
- C7-C8-O9: 110.6
- C8-O9-C5: 106.8

**ClC[C@@H](Cl)Cc1ccc(Cl)cc1**

bond: length (Å)
- Cl1-C2: 1.787
- C2-C3: 1.514
- C3-Cl4: 1.797
- C3-C5: 1.528
- C5-C6: 1.504
- C6:C7: 1.395
- C7:C8: 1.390
- C8:C9: 1.388
- C9-Cl10: 1.731
- C9:C11: 1.388
- C11:C12: 1.389
- C12:C6: 1.395

angle: value (degrees)
- Cl1-C2-C3: 110.1
- C2-C3-Cl4: 106.2
- C2-C3-C5: 115.1
- Cl4-C3-C5: 110.7
- C3-C5-C6: 114.6
- C5-C6-C7: 120.4
- C5-C6-C12: 121.1
- C7-C6-C12: 118.5
- C6-C7-C8: 121.2
- C7-C8-C9: 119.1
- C8-C9-Cl10: 119.5
- C8-C9-C11: 121.0
- Cl10-C9-C11: 119.5
- C9-C11-C12: 119.2

**ClC[C@@H](Cl)Cc1ccco1**

bond: length (Å)
- Cl1-C2: 1.780
- C2-C3: 1.514
- C3-Cl4: 1.788
- C3-C5: 1.525
- C5-C6: 1.484
- C6:C7: 1.356
- C7:C8: 1.433
- C8:C9: 1.353
- C9:O10: 1.362
- O10:C6: 1.366

angle: value (degrees)
- Cl1-C2-C3: 112.9
- C2-C3-Cl4: 110.5
- C2-C3-C5: 114.2
- Cl4-C3-C5: 109.2
- C3-C5-C6: 111.5
- C5-C6-C7: 133.4
- C5-C6-O10: 116.5
- C7-C6-O10: 110.1
- C6-C7-C8: 106.5
- C7-C8-C9: 106.0
- C8-C9-O10: 110.6
- C9-O10-C6: 106.9

**ClC[C@@H](Cl)c1ccc(Cl)cc1**

bond: length (Å)
- Cl1-C2: 1.781
- C2-C3: 1.518
- C3-Cl4: 1.801
- C3-C5: 1.500
- C5:C6: 1.394
- C6:C7: 1.387
- C7:C8: 1.391
- C8-Cl9: 1.730
- C8:C10: 1.386
- C10:C11: 1.391
- C11:C5: 1.390

angle: value (degrees)
- Cl1-C2-C3: 109.9
- C2-C3-Cl4: 106.2
- C2-C3-C5: 114.0
- Cl4-C3-C5: 110.9
- C3-C5-C6: 121.1
- C3-C5-C11: 119.7
- C6-C5-C11: 119.2
- C5-C6-C7: 120.7
- C6-C7-C8: 119.2
- C7-C8-Cl9: 119.4
- C7-C8-C10: 121.1
- Cl9-C8-C10: 119.5
- C8-C10-C11: 119.0
- C10-C11-C5: 120.8